# Computed conformers (gas phase, atoms numbered as in the SMILES, hydrogens last, ±0.1 kcal/mol)

## O=C(N[C@H]1[C@H](S)CC[C@H]1/C=N\O)[C@@H]1CO[C@H]2CCCC[C@@H]12

{"conformer": "1", "shape": "O1-C2-N3-C4 -15°; C2-N3-C4-C5 116°; C4-C5-S6-H25 -165°; C8-C9-C10-N11 48°; C10-N11-O12-H32 154°; O15 on C16 equatorial; C13 on C21 axial; hydrogen bond N3-H···O12 1.87 Å; hydrogen bond O12-H···O15 2.01 Å", "energy_above_the_lowest_kcal_per_mol": 0.00}
{"conformer": "2", "shape": "O1-C2-N3-C4 3°; C2-N3-C4-C5 -63°; C4-C5-S6-H25 -67°; C8-C9-C10-N11 -170°; C10-N11-O12-H32 175°", "energy_above_the_lowest_kcal_per_mol": 0.16}
{"conformer": "3", "shape": "O1-C2-N3-C4 -6°; C2-N3-C4-C5 161°; C4-C5-S6-H25 57°; C8-C9-C10-N11 61°; C10-N11-O12-H32 179°; hydrogen bond N3-H···O15 2.15 Å", "energy_above_the_lowest_kcal_per_mol": 0.54}
{"conformer": "4", "shape": "O1-C2-N3-C4 -1°; C2-N3-C4-C5 106°; C4-C5-S6-H25 176°; C8-C9-C10-N11 -151°; C10-N11-O12-H32 175°; O15 on C16 equatorial; C13 on C21 axial", "energy_above_the_lowest_kcal_per_mol": 2.07}
{"conformer": "5", "shape": "O1-C2-N3-C4 -8°; C2-N3-C4-C5 168°; C4-C5-S6-H25 55°; C8-C9-C10-N11 60°; C10-N11-O12-H32 -174°", "energy_above_the_lowest_kcal_per_mol": 3.15}

## O=C(N[C@@H]1[C@H]2CCCC[C@H]21)c1ccc2nccnc2c1

{"conformer": "1", "shape": "O1-C2-N3-C4 -2°; C2-N3-C4-C5 147°; O1-C2-C11-C12 -17°", "energy_above_the_lowest_kcal_per_mol": 0.00}
{"conformer": "2", "shape": "O1-C2-N3-C4 2°; C2-N3-C4-C5 -70°; O1-C2-C11-C12 -159°", "energy_above_the_lowest_kcal_per_mol": 1.08}
{"conformer": "3", "shape": "O1-C2-N3-C4 167°; C2-N3-C4-C5 -50°; O1-C2-C11-C12 -35°", "energy_above_the_lowest_kcal_per_mol": 1.43}
{"conformer": "4", "shape": "O1-C2-N3-C4 166°; C2-N3-C4-C5 -49°; O1-C2-C11-C12 -37°", "energy_above_the_lowest_kcal_per_mol": 1.46}
{"conformer": "5", "shape": "O1-C2-N3-C4 -163°; C2-N3-C4-C5 118°; O1-C2-C11-C12 -136°", "energy_above_the_lowest_kcal_per_mol": 2.40}

## O=C(N[C@H]1[C@H]2CCNC[C@H]2C[C@H]2CCS[C@@H]21)O/N=C/c1nn[nH]n1

{"conformer": "1", "shape": "O1-C2-N3-C4 1°; C2-N3-C4-C5 79°; O1-C2-O17-N18 -178°; C2-O17-N18-C19 -178°; N18-C19-C20-N21 2°; N3 on C4 equatorial; C6 on C5 axial; C9 on C10 equatorial; C13 on C12 equatorial; S15 on C16 equatorial; C4 on C5 equatorial; C11 on C10 axial", "energy_above_the_lowest_kcal_per_mol": 0.00}
{"conformer": "2", "shape": "O1-C2-N3-C4 2°; C2-N3-C4-C5 78°; O1-C2-O17-N18 -179°; C2-O17-N18-C19 -179°; N18-C19-C20-N21 1°; N3 on C4 equatorial; C6 on C5 axial; C9 on C10 equatorial; C13 on C12 equatorial; S15 on C16 equatorial; C4 on C5 equatorial; C11 on C10 axial", "energy_above_the_lowest_kcal_per_mol": 1.03}
{"conformer": "3", "shape": "O1-C2-N3-C4 -5°; C2-N3-C4-C5 77°; O1-C2-O17-N18 -5°; C2-O17-N18-C19 175°; N18-C19-C20-N21 177°; N3 on C4 equatorial; C6 on C5 axial; C9 on C10 equatorial; C13 on C12 equatorial; S15 on C16 equatorial; C4 on C5 equatorial; C11 on C10 axial", "energy_above_the_lowest_kcal_per_mol": 2.70}
{"conformer": "4", "shape": "O1-C2-N3-C4 5°; C2-N3-C4-C5 70°; O1-C2-O17-N18 15°; C2-O17-N18-C19 -70°; N18-C19-C20-N21 175°; N3 on C4 equatorial; C6 on C5 axial; C9 on C10 equatorial; C13 on C12 equatorial; S15 on C16 equatorial; C4 on C5 equatorial; C11 on C10 axial", "energy_above_the_lowest_kcal_per_mol": 5.67}
{"conformer": "5", "shape": "O1-C2-N3-C4 -176°; C2-N3-C4-C5 75°; O1-C2-O17-N18 -2°; C2-O17-N18-C19 178°; N18-C19-C20-N21 -1°; N3 on C4 equatorial; C6 on C5 axial; C9 on C10 equatorial; C13 on C12 equatorial; S15 on C16 equatorial; C4 on C5 equatorial; C11 on C10 axial", "energy_above_the_lowest_kcal_per_mol": 6.75}

## O=C(N[C@H]1[C@H]2CCNC[C@@H]2C[C@H]2CCS[C@H]21)O/N=C/c1nn[nH]n1

{"conformer": "1", "shape": "O1-C2-N3-C4 -7°; C2-N3-C4-C5 130°; O1-C2-O17-N18 2°; C2-O17-N18-C19 -177°; N18-C19-C20-N21 -177°; N3 on C4 axial; C6 on C5 equatorial; C9 on C10 equatorial; C13 on C12 axial; S15 on C16 equatorial; C4 on C5 equatorial; C11 on C10 equatorial", "energy_above_the_lowest_kcal_per_mol": 0.00}
{"conformer": "2", "shape": "O1-C2-N3-C4 -16°; C2-N3-C4-C5 102°; O1-C2-O17-N18 -3°; C2-O17-N18-C19 178°; N18-C19-C20-N21 -1°; N3 on C4 axial; C6 on C5 equatorial; C9 on C10 equatorial; C13 on C12 axial; S15 on C16 equatorial; C4 on C5 equatorial; C11 on C10 equatorial", "energy_above_the_lowest_kcal_per_mol": 0.67}
{"conformer": "3", "shape": "O1-C2-N3-C4 7°; C2-N3-C4-C5 -34°; O1-C2-O17-N18 180°; C2-O17-N18-C19 179°; N18-C19-C20-N21 -3°; N3 on C4 axial; C6 on C5 equatorial; C9 on C10 equatorial; C13 on C12 axial; S15 on C16 equatorial; C4 on C5 equatorial; C11 on C10 equatorial; hydrogen bond N3-H···N18 2.00 Å", "energy_above_the_lowest_kcal_per_mol": 1.76}
{"conformer": "4", "shape": "O1-C2-N3-C4 -18°; C2-N3-C4-C5 139°; O1-C2-O17-N18 -12°; C2-O17-N18-C19 68°; N18-C19-C20-N21 3°; N3 on C4 axial; C6 on C5 equatorial; C9 on C10 equatorial; C13 on C12 axial; S15 on C16 equatorial; C4 on C5 equatorial; C11 on C10 equatorial", "energy_above_the_lowest_kcal_per_mol": 2.22}
{"conformer": "5", "shape": "O1-C2-N3-C4 -18°; C2-N3-C4-C5 118°; O1-C2-O17-N18 173°; C2-O17-N18-C19 -178°; N18-C19-C20-N21 -4°", "energy_above_the_lowest_kcal_per_mol": 2.62}